Calculated effects of one substituent (isolated molecules, 298.15 K, machine-learned potential, ±0.02 eV)

Bond dissociation enthalpy:

substituent      molecule                      product                               bond dissociation enthalpy (eV)
ethynyl          C#Cc1ccccc1C(F)(F)F           C#Cc1[c]cccc1C(F)(F)F + [H]           4.964
carbamoyl        NC(=O)c1ccccc1C(F)(F)F        NC(=O)c1[c]cccc1C(F)(F)F + [H]        4.902
trifluoromethyl  FC(F)(F)c1ccccc1C(F)(F)F      FC(F)(F)c1[c]cccc1C(F)(F)F + [H]      4.951
formyl           O=Cc1ccccc1C(F)(F)F           O=Cc1[c]cccc1C(F)(F)F + [H]           5.002
tert-butyl       CC(C)(C)c1ccccc1C(F)(F)F      CC(C)(C)c1[c]cccc1C(F)(F)F + [H]      4.736
methoxycarbonyl  COC(=O)c1ccccc1C(F)(F)F       COC(=O)c1[c]cccc1C(F)(F)F + [H]       4.968
bromo            FC(F)(F)c1ccccc1Br            FC(F)(F)c1ccc[c]c1Br + [H]            4.955
nitro            O=[N+]([O-])c1ccccc1C(F)(F)F  O=[N+]([O-])c1[c]cccc1C(F)(F)F + [H]  5.025
benzyl           FC(F)(F)c1ccccc1Cc1ccccc1     FC(F)(F)c1ccc[c]c1Cc1ccccc1 + [H]     4.907
dimethylamino    CN(C)c1ccccc1C(F)(F)F         CN(C)c1[c]cccc1C(F)(F)F + [H]         4.890
isopropyl        CC(C)c1ccccc1C(F)(F)F         CC(C)c1[c]cccc1C(F)(F)F + [H]         4.864
vinyl            C=Cc1ccccc1C(F)(F)F           C=Cc1[c]cccc1C(F)(F)F + [H]           4.880
acetamido        CC(=O)Nc1ccccc1C(F)(F)F       CC(=O)Nc1[c]cccc1C(F)(F)F + [H]       4.788
hydroxymethyl    OCc1ccccc1C(F)(F)F            OCc1[c]cccc1C(F)(F)F + [H]            4.919
cyclopropyl      FC(F)(F)c1ccccc1C1CC1         FC(F)(F)c1ccc[c]c1C1CC1 + [H]         4.850
methoxy          COc1ccccc1C(F)(F)F            COc1[c]cccc1C(F)(F)F + [H]            4.899
carboxy          O=C(O)c1ccccc1C(F)(F)F        O=C(O)c1[c]cccc1C(F)(F)F + [H]        4.981
acetoxy          CC(=O)Oc1ccccc1C(F)(F)F       CC(=O)Oc1[c]cccc1C(F)(F)F + [H]       4.994
phenyl           FC(F)(F)c1ccccc1-c1ccccc1     FC(F)(F)c1ccc[c]c1-c1ccccc1 + [H]     4.911
amino            Nc1ccccc1C(F)(F)F             Nc1[c]cccc1C(F)(F)F + [H]             4.927
H                FC(F)(F)c1ccccc1              FC(F)(F)c1c[c]ccc1 + [H]              4.913
fluoro           Fc1ccccc1C(F)(F)F             Fc1[c]cccc1C(F)(F)F + [H]             5.021
methyl           Cc1ccccc1C(F)(F)F             Cc1[c]cccc1C(F)(F)F + [H]             4.900
cyano            N#Cc1ccccc1C(F)(F)F           N#Cc1[c]cccc1C(F)(F)F + [H]           4.990
mercapto         FC(F)(F)c1ccccc1S             FC(F)(F)c1ccc[c]c1S + [H]             4.928
aminomethyl      NCc1ccccc1C(F)(F)F            NCc1[c]cccc1C(F)(F)F + [H]            4.894
hydroxy          Oc1ccccc1C(F)(F)F             Oc1[c]cccc1C(F)(F)F + [H]             4.950
acetyl           CC(=O)c1ccccc1C(F)(F)F        CC(=O)c1[c]cccc1C(F)(F)F + [H]        4.883
methylsulfonyl   CS(=O)(=O)c1ccccc1C(F)(F)F    CS(=O)(=O)c1[c]cccc1C(F)(F)F + [H]    4.975
chloro           FC(F)(F)c1ccccc1Cl            FC(F)(F)c1ccc[c]c1Cl + [H]            4.980
methylthio       CSc1ccccc1C(F)(F)F            CSc1[c]cccc1C(F)(F)F + [H]            4.926
ethyl            CCc1ccccc1C(F)(F)F            CCc1[c]cccc1C(F)(F)F + [H]            4.896

substituent      molecule                product                         bond dissociation enthalpy (eV)
vinyl            C=CC1CCN(O)C1           C=C[C]1CCN(O)C1 + [H]           3.573
hydroxy          OC1CCN(O)C1             O[C]1CCN(O)C1 + [H]             4.177
ethyl            CCC1CCN(O)C1            CC[C]1CCN(O)C1 + [H]            4.174
methoxycarbonyl  COC(=O)C1CCN(O)C1       COC(=O)[C]1CCN(O)C1 + [H]       3.940
tert-butyl       CC(C)(C)C1CCN(O)C1      CC(C)(C)[C]1CCN(O)C1 + [H]      4.136
benzyl           ON1CCC(Cc2ccccc2)C1     ON1CC[C](Cc2ccccc2)C1 + [H]     4.168
methoxy          COC1CCN(O)C1            CO[C]1CCN(O)C1 + [H]            4.130
acetyl           CC(=O)C1CCN(O)C1        CC(=O)[C]1CCN(O)C1 + [H]        3.835
amino            NC1CCN(O)C1             N[C]1CCN(O)C1 + [H]             3.991
fluoro           ON1CCC(F)C1             ON1CC[C](F)C1 + [H]             4.320
mercapto         ON1CCC(S)C1             ON1CC[C](S)C1 + [H]             4.004
carboxy          O=C(O)C1CCN(O)C1        O=C(O)[C]1CCN(O)C1 + [H]        3.932
formyl           O=CC1CCN(O)C1           O=C[C]1CCN(O)C1 + [H]           3.800
methyl           CC1CCN(O)C1             C[C]1CCN(O)C1 + [H]             4.148
acetoxy          CC(=O)OC1CCN(O)C1       CC(=O)O[C]1CCN(O)C1 + [H]       4.287
cyano            N#CC1CCN(O)C1           N#C[C]1CCN(O)C1 + [H]           3.899
hydroxymethyl    OCC1CCN(O)C1            OC[C]1CCN(O)C1 + [H]            4.237
H                ON1CCCC1                ON1C[CH]CC1 + [H]               4.243
ethynyl          C#CC1CCN(O)C1           C#C[C]1CCN(O)C1 + [H]           3.741
chloro           ON1CCC(Cl)C1            ON1CC[C](Cl)C1 + [H]            4.174
carbamoyl        NC(=O)C1CCN(O)C1        NC(=O)[C]1CCN(O)C1 + [H]        4.015
cyclopropyl      ON1CCC(C2CC2)C1         ON1CC[C](C2CC2)C1 + [H]         4.086
methylsulfonyl   CS(=O)(=O)C1CCN(O)C1    CS(=O)(=O)[C]1CCN(O)C1 + [H]    4.254
nitro            O=[N+]([O-])C1CCN(O)C1  O=[N+]([O-])[C]1CCN(O)C1 + [H]  4.110
isopropyl        CC(C)C1CCN(O)C1         CC(C)[C]1CCN(O)C1 + [H]         4.185
methylthio       CSC1CCN(O)C1            CS[C]1CCN(O)C1 + [H]            3.985
acetamido        CC(=O)NC1CCN(O)C1       CC(=O)N[C]1CCN(O)C1 + [H]       4.122
bromo            ON1CCC(Br)C1            ON1CC[C](Br)C1 + [H]            4.207
aminomethyl      NCC1CCN(O)C1            NC[C]1CCN(O)C1 + [H]            4.192
trifluoromethyl  ON1CCC(C(F)(F)F)C1      ON1CC[C](C(F)(F)F)C1 + [H]      4.330
dimethylamino    CN(C)C1CCN(O)C1         CN(C)[C]1CCN(O)C1 + [H]         3.958
phenyl           ON1CCC(c2ccccc2)C1      ON1CC[C](c2ccccc2)C1 + [H]      3.669

Proton affinity:

substituent      molecule                        product                             proton affinity (eV)
carbamoyl        NC(=O)c1ccc2ccc(CO)cc2n1        NC(=O)c1ccc2ccc(CO)cc2[nH+]1        9.903
acetamido        CC(=O)Nc1ccc2ccc(CO)cc2n1       CC(=O)Nc1ccc2ccc(CO)cc2[nH+]1       10.289
methyl           Cc1ccc2ccc(CO)cc2n1             Cc1ccc2ccc(CO)cc2[nH+]1             10.168
formyl           O=Cc1ccc2ccc(CO)cc2n1           O=Cc1ccc2ccc(CO)cc2[nH+]1           9.832
chloro           OCc1ccc2ccc(Cl)nc2c1            OCc1ccc2ccc(Cl)[nH+]c2c1            9.750
hydroxy          OCc1ccc2ccc(O)nc2c1             OCc1ccc2ccc(O)[nH+]c2c1             9.831
acetoxy          CC(=O)Oc1ccc2ccc(CO)cc2n1       CC(=O)Oc1ccc2ccc(CO)cc2[nH+]1       10.102
ethynyl          C#Cc1ccc2ccc(CO)cc2n1           C#Cc1ccc2ccc(CO)cc2[nH+]1           10.034
phenyl           OCc1ccc2ccc(-c3ccccc3)nc2c1     OCc1ccc2ccc(-c3ccccc3)[nH+]c2c1     10.249
carboxy          O=C(O)c1ccc2ccc(CO)cc2n1        O=C(O)c1ccc2ccc(CO)cc2[nH+]1        9.848
methylthio       CSc1ccc2ccc(CO)cc2n1            CSc1ccc2ccc(CO)cc2[nH+]1            10.030
amino            Nc1ccc2ccc(CO)cc2n1             Nc1ccc2ccc(CO)cc2[nH+]1             10.183
methoxy          COc1ccc2ccc(CO)cc2n1            COc1ccc2ccc(CO)cc2[nH+]1            9.988
cyano            N#Cc1ccc2ccc(CO)cc2n1           N#Cc1ccc2ccc(CO)cc2[nH+]1           9.496
aminomethyl      NCc1ccc2ccc(CO)cc2n1            NCc1ccc2ccc(CO)cc2[nH+]1            10.460
nitro            O=[N+]([O-])c1ccc2ccc(CO)cc2n1  O=[N+]([O-])c1ccc2ccc(CO)cc2[nH+]1  9.495
methoxycarbonyl  COC(=O)c1ccc2ccc(CO)cc2n1       COC(=O)c1ccc2ccc(CO)cc2[nH+]1       10.135
fluoro           OCc1ccc2ccc(F)nc2c1             OCc1ccc2ccc(F)[nH+]c2c1             9.586
ethyl            CCc1ccc2ccc(CO)cc2n1            CCc1ccc2ccc(CO)cc2[nH+]1            10.207
vinyl            C=Cc1ccc2ccc(CO)cc2n1           C=Cc1ccc2ccc(CO)cc2[nH+]1           10.145
bromo            OCc1ccc2ccc(Br)nc2c1            OCc1ccc2ccc(Br)[nH+]c2c1            9.778
isopropyl        CC(C)c1ccc2ccc(CO)cc2n1         CC(C)c1ccc2ccc(CO)cc2[nH+]1         10.235
H                OCc1ccc2cccnc2c1                OCc1ccc2ccc[nH+]c2c1                10.023
trifluoromethyl  OCc1ccc2ccc(C(F)(F)F)nc2c1      OCc1ccc2ccc(C(F)(F)F)[nH+]c2c1      9.635
acetyl           CC(=O)c1ccc2ccc(CO)cc2n1        CC(=O)c1ccc2ccc(CO)cc2[nH+]1        9.990
hydroxymethyl    OCc1ccc2ccc(CO)nc2c1            OCc1ccc2ccc(CO)[nH+]c2c1            10.184
dimethylamino    CN(C)c1ccc2ccc(CO)cc2n1         CN(C)c1ccc2ccc(CO)cc2[nH+]1         10.431
mercapto         OCc1ccc2ccc(S)nc2c1             OCc1ccc2ccc(S)[nH+]c2c1             9.911
cyclopropyl      OCc1ccc2ccc(C3CC3)nc2c1         OCc1ccc2ccc(C3CC3)[nH+]c2c1         10.179
tert-butyl       CC(C)(C)c1ccc2ccc(CO)cc2n1      CC(C)(C)c1ccc2ccc(CO)cc2[nH+]1      10.301
methylsulfonyl   CS(=O)(=O)c1ccc2ccc(CO)cc2n1    CS(=O)(=O)c1ccc2ccc(CO)cc2[nH+]1    9.728